# Geometry, calculated (isolated molecules, Å, at the energy minimum)

26
C9H12N2O3
N 0.722 -0.915 0.562
C -0.233 2.856 -2.485
H -0.403 -3.160 1.228
H -0.256 3.791 -3.025
H -0.832 -0.228 3.350
H -2.222 2.281 -3.061
H 0.316 0.762 2.426
H 1.766 3.132 -1.760
H -2.159 0.136 -1.811
H 1.874 -2.061 2.011
H -1.738 -1.995 1.112
C 0.946 1.280 -1.077
C -0.170 0.458 -1.099
C -0.456 0.003 2.356
O -0.232 -0.772 -0.470
O 2.061 -2.005 -0.961
H -1.280 0.379 1.742
H 1.834 0.983 -0.542
C 1.749 -1.822 0.174
C 0.900 2.486 -1.772
C -1.312 0.807 -1.810
H -1.174 -2.555 2.703
N 0.121 -1.211 1.790
O 2.379 -2.345 1.230
C -0.865 -2.293 1.694
C -1.337 2.007 -2.506
SMILES: CN(C)N(Oc1ccccc1)C(=O)O

15
C3H8N2O2
H 0.867 -0.382 -1.444
H 1.392 1.176 0.848
O -1.147 1.982 -0.909
H 0.846 0.090 2.136
N -0.177 -0.099 0.329
C -0.699 -1.431 0.612
H 0.019 -2.214 0.342
C 1.050 0.168 1.071
H 1.842 -0.545 0.809
H -0.914 -1.505 1.676
C -0.316 1.243 -1.650
H -1.614 -1.578 0.047
O 0.069 1.558 -2.742
N 0.032 0.038 -1.054
H -1.250 1.499 -0.070
SMILES: CN(C)NC(=O)O

11
C2H5NO3
H -1.981 -0.076 0.785
H 1.177 0.773 1.367
C 0.858 1.074 0.368
C -0.413 -0.879 -0.464
O -1.387 -1.593 -0.320
O -1.404 0.702 0.875
N -0.359 0.395 -0.010
H 0.519 -2.128 -1.462
O 0.697 -1.240 -1.133
H 1.623 0.829 -0.359
H 0.671 2.143 0.353
SMILES: CN(O)C(=O)O

10
C2H5NO2
H -1.534 -0.983 0.021
O -0.947 1.394 0.545
C 0.154 0.910 0.414
H -0.346 -2.226 -0.397
N 0.424 -0.335 -0.029
O 1.298 1.570 0.722
C -0.626 -1.186 -0.538
H 1.014 2.432 1.043
H 1.387 -0.567 -0.186
H -0.824 -1.008 -1.595
SMILES: CNC(=O)O

13
C3H4BrNO4
O 1.844 -1.926 -0.574
O -0.843 1.025 0.271
C 2.255 -0.674 -0.522
O -0.524 -1.175 -0.019
N 1.225 0.284 -0.216
H -2.319 0.089 1.395
H -2.665 0.234 -0.342
H -2.692 1.690 0.695
O 3.376 -0.317 -0.706
C -2.228 0.727 0.521
C -0.098 -0.032 0.014
Br 1.790 2.038 -0.135
H 0.879 -1.962 -0.383
SMILES: COC(=O)N(Br)C(=O)O

20
C6H9NO4
O -0.569 2.977 -0.108
O 1.041 2.506 1.347
H -2.014 -1.288 -2.323
C -0.513 0.371 -0.987
H -1.071 2.473 -0.787
O -0.238 -0.884 -1.320
H 1.774 -0.349 2.908
H 0.952 -2.276 1.441
H 2.011 -0.248 0.440
H -0.678 -1.470 1.352
O -1.283 1.072 -1.624
C 0.868 -0.228 2.335
C 1.017 -0.149 0.851
N 0.167 0.776 0.138
H -0.667 -0.759 -3.349
C 0.259 2.155 0.512
H -0.629 -2.382 -2.603
C -0.941 -1.352 -2.482
C 0.388 -1.358 1.474
H 0.127 0.413 2.783
SMILES: COC(=O)N(C(=O)O)C1CC1